Conformers (calculated, isolated molecules, atoms numbered as in the SMILES, hydrogens last, machine-learned potential, ±0.4 kJ/mol):

OB(O)[C@H]1C[C@H](SCC(F)(F)F)CN[C@@H]1F

conformer	shape	relative energy (kJ/mol)
1	H17-O1-B2-O3 -178°; O1-B2-O3-H18 -179°; O1-B2-C4-C5 -93°; C5-C6-S7-C8 158°; C6-S7-C8-C9 -87°; B2 on C4 axial; S7 on C6 equatorial; F16 on C15 axial; hydrogen bond O1-H···N14 2.03 Å	0.0
2	H17-O1-B2-O3 -179°; O1-B2-O3-H18 -178°; O1-B2-C4-C5 86°; C5-C6-S7-C8 -65°; C6-S7-C8-C9 -110°; B2 on C4 axial; S7 on C6 equatorial; F16 on C15 axial; hydrogen bond O3-H···N14 2.01 Å	2.9
3	H17-O1-B2-O3 178°; O1-B2-O3-H18 0°; O1-B2-C4-C5 -178°; C5-C6-S7-C8 159°; C6-S7-C8-C9 171°; B2 on C4 axial; S7 on C6 equatorial; F16 on C15 axial	12.3
4	H17-O1-B2-O3 -1°; O1-B2-O3-H18 -1°; O1-B2-C4-C5 12°; C5-C6-S7-C8 161°; C6-S7-C8-C9 173°; B2 on C4 axial; S7 on C6 equatorial; F16 on C15 axial	17.9

OB(O)[C@H]1C[C@@H](SCC(F)(F)F)CN[C@H]1F

conformer	shape	relative energy (kJ/mol)
1	H17-O1-B2-O3 179°; O1-B2-O3-H18 -2°; O1-B2-C4-C5 4°; C5-C6-S7-C8 -160°; C6-S7-C8-C9 87°; B2 on C4 equatorial; S7 on C6 equatorial; F16 on C15 axial	0.0
2	H17-O1-B2-O3 -2°; O1-B2-O3-H18 178°; O1-B2-C4-C5 -179°; C5-C6-S7-C8 -70°; C6-S7-C8-C9 109°; B2 on C4 equatorial; S7 on C6 equatorial; F16 on C15 axial	4.3
3	H17-O1-B2-O3 -178°; O1-B2-O3-H18 -177°; O1-B2-C4-C5 83°; C5-C6-S7-C8 -51°; C6-S7-C8-C9 -71°; B2 on C4 equatorial; S7 on C6 equatorial; F16 on C15 axial	5.6
4	H17-O1-B2-O3 1°; O1-B2-O3-H18 -2°; O1-B2-C4-C5 13°; C5-C6-S7-C8 -73°; C6-S7-C8-C9 -86°; B2 on C4 equatorial; S7 on C6 equatorial; F16 on C15 axial	11.0

NC(=O)[C@H]1CC[C@H](c2cccs2)C1

conformer	shape	relative energy (kJ/mol)
1	H14-N1-C2-O3 -179°; N1-C2-C4-C5 141°; C6-C7-C8-C9 126°	0.0
2	H14-N1-C2-O3 -7°; N1-C2-C4-C5 147°; C6-C7-C8-C9 128°	0.1
3	H14-N1-C2-O3 -178°; N1-C2-C4-C5 100°; C6-C7-C8-C9 127°	0.6
4	H14-N1-C2-O3 -178°; N1-C2-C4-C5 137°; C6-C7-C8-C9 -4°	1.4
5	H14-N1-C2-O3 175°; N1-C2-C4-C5 88°; C6-C7-C8-C9 -60°	4.3